Electron affinities of radicals (computed, gas phase, 298.15 K, ±0.6 kcal/mol):

| radical | anion | electron affinity (kcal/mol) |
| --- | --- | --- |
| FC(F)(F)C1=Cc2cccc(C3CC3)c2[N]1 | FC(F)(F)c1cc2cccc(C3CC3)c2[n-]1 | 68.6 |
| FC(F)(F)C1=Cc2cccc(Cl)c2[N]1 | FC(F)(F)c1cc2cccc(Cl)c2[n-]1 | 76.0 |